**Calculated vibrations (gas phase, harmonic)**

CC(=O)OC[C@@H](C#N)[Si](C)(C)C, C8H15NO2Si:

Frequencies (harmonic, cm-1): 27, 36, 49, 74, 84, 105, 127, 141, 156, 166, 173, 188, 200, 214, 259, 284, 316, 331, 458, 475, 551, 610, 628, 658, 685, 704, 710, 733, 772, 798, 842, 869, 872, 878, 892, 1002, 1055, 1074, 1076, 1089, 1173, 1268, 1294, 1296, 1297, 1303, 1358, 1405, 1424, 1457, 1459, 1461, 1470, 1471, 1478, 1480, 1487, 1492, 1795, 2275, 3028, 3030, 3030, 3060, 3068, 3084, 3111, 3112, 3114, 3114, 3116, 3120, 3143, 3147, 3185
Zero-point energy: 574.0 kJ/mol
Entropy at 298.15 K (vibrations below 60 cm^-1 counted as 60): 541.9 J/(mol K)
Rotational constants (GHz): 1.251, 0.478, 0.413

NNc1cnccc1O, C5H7N3O:

Frequencies (harmonic, cm-1): 114, 173, 263, 296, 340, 422, 433, 473, 564, 592, 644, 750, 761, 774, 806, 846, 897, 919, 978, 1022, 1058, 1110, 1206, 1228, 1287, 1313, 1318, 1328, 1428, 1455, 1512, 1549, 1643, 1655, 1674, 3133, 3182, 3214, 3449, 3511, 3535, 3586
Zero-point energy: 337.6 kJ/mol
Entropy at 298.15 K (vibrations below 60 cm^-1 counted as 60): 354.3 J/(mol K)
Rotational constants (GHz): 3.115, 1.471, 1.028

C=CC[C@@](N)(C#N)[Si](C)(C)C, C8H16N2Si:

Frequencies (harmonic, cm-1): 43, 74, 86, 103, 126, 144, 157, 161, 168, 184, 195, 209, 228, 255, 294, 319, 335, 371, 428, 476, 568, 602, 640, 686, 705, 706, 742, 768, 770, 849, 869, 871, 876, 893, 935, 949, 970, 1022, 1036, 1141, 1175, 1262, 1286, 1292, 1298, 1302, 1324, 1350, 1454, 1458, 1462, 1464, 1468, 1473, 1479, 1482, 1653, 1692, 2252, 3028, 3030, 3032, 3041, 3100, 3111, 3112, 3114, 3115, 3119, 3125, 3142, 3155, 3237, 3480, 3576
Zero-point energy: 592.7 kJ/mol
Entropy at 298.15 K (vibrations below 60 cm^-1 counted as 60): 512.7 J/(mol K)
Rotational constants (GHz): 1.291, 0.690, 0.598

OB(O)C[C@@H](Cl)c1cccs1, C6H8BClO2S:

Frequencies (harmonic, cm-1): 29, 45, 75, 87, 156, 192, 245, 294, 319, 422, 464, 521, 538, 583, 609, 626, 654, 669, 715, 716, 764, 806, 848, 874, 877, 918, 1035, 1060, 1065, 1076, 1100, 1165, 1193, 1233, 1261, 1285, 1340, 1398, 1412, 1438, 1451, 1477, 1577, 3028, 3077, 3099, 3209, 3227, 3255, 3794, 3851
Zero-point energy: 365.8 kJ/mol
Entropy at 298.15 K (vibrations below 60 cm^-1 counted as 60): 444.1 J/(mol K)
Rotational constants (GHz): 1.612, 0.450, 0.405

COC(=O)[C@@H]1CCN(C#N)C1, C7H10N2O2:

Frequencies (harmonic, cm-1): 19, 35, 118, 148, 158, 171, 179, 230, 305, 345, 423, 514, 534, 591, 609, 678, 772, 835, 871, 886, 940, 960, 1016, 1037, 1093, 1114, 1170, 1182, 1187, 1210, 1218, 1236, 1252, 1297, 1304, 1340, 1365, 1393, 1405, 1481, 1486, 1497, 1508, 1530, 1537, 1793, 2273, 3058, 3063, 3069, 3074, 3098, 3120, 3125, 3149, 3153, 3185
Zero-point energy: 450.6 kJ/mol
Entropy at 298.15 K (vibrations below 60 cm^-1 counted as 60): 430.3 J/(mol K)
Rotational constants (GHz): 1.717, 0.803, 0.674

COC(=O)c1cc(SC)n[nH]1, C6H8N2O2S:

Frequencies (harmonic, cm-1): 41, 77, 97, 99, 148, 168, 192, 194, 294, 308, 326, 393, 496, 544, 555, 647, 685, 742, 783, 818, 828, 971, 984, 986, 999, 1051, 1112, 1179, 1186, 1218, 1246, 1331, 1359, 1390, 1420, 1467, 1480, 1486, 1497, 1505, 1508, 1595, 1777, 3061, 3069, 3153, 3160, 3162, 3187, 3284, 3666
Zero-point energy: 376.4 kJ/mol
Entropy at 298.15 K (vibrations below 60 cm^-1 counted as 60): 445.1 J/(mol K)
Rotational constants (GHz): 3.203, 0.430, 0.381